# Computed bond lengths and angles (gas phase, atoms numbered as in the SMILES, hydrogens last)

## N#CCOC(=O)/C=C\c1ccco1

bond     length (Å)
N1#C2    1.155
C2-C3    1.469
C3-O4    1.420
O4-C5    1.366
C5=O6    1.205
C5-C7    1.460
C7=C8    1.349
C8-C9    1.436
C9:C10   1.370
C10:C11  1.422
C11:C12  1.359
C12:O13  1.348
O13:C9   1.377

angle        value (degrees)
N1-C2-C3     178.6
C2-C3-O4     111.5
C3-O4-C5     114.2
O4-C5-O6     121.9
O4-C5-C7     109.6
O6-C5-C7     128.5
C5-C7-C8     126.7
C7-C8-C9     132.6
C8-C9-C10    138.5
C8-C9-O13    112.4
C10-C9-O13   109.2
C9-C10-C11   106.6
C10-C11-C12  106.3
C11-C12-O13  110.9

## CC(C)(C)COC(=O)CP(=O)(O)O

bond     length (Å)
C1-C2    1.527
C2-C3    1.527
C2-C4    1.526
C2-C5    1.523
C5-O6    1.447
O6-C7    1.324
C7=O8    1.214
C7-C9    1.506
C9-P10   1.808
P10=O11  1.459
P10-O12  1.583
P10-O13  1.572

angle       value (degrees)
C1-C2-C3    109.8
C1-C2-C4    110.0
C1-C2-C5    110.7
C3-C2-C4    109.9
C3-C2-C5    106.5
C4-C2-C5    110.0
C2-C5-O6    111.0
C5-O6-C7    117.4
O6-C7-O8    125.0
O6-C7-C9    112.3
O8-C7-C9    122.7
C7-C9-P10   107.9
C9-P10-O11  112.7
C9-P10-O12  105.1

## CC(C)(C)[C@@H]1C[C@@H]2CS[C@@H](S)C[C@@]21[C@@H](N)OC(F)(F)F

bond     length (Å)
C1-C2    1.532
C2-C3    1.528
C2-C4    1.527
C2-C5    1.537
C5-C6    1.547
C6-C7    1.540
C7-C8    1.512
C8-S9    1.822
S9-C10   1.815
C10-S11  1.811
C10-C12  1.523
C12-C13  1.532
C13-C14  1.522
C14-N15  1.414
C14-O16  1.488
O16-C17  1.328
C17-F18  1.346
C17-F19  1.322
C17-F20  1.343
C13-C5   1.575
C13-C7   1.554

angle      value (degrees)
C1-C2-C3   107.6
C1-C2-C4   108.7
C1-C2-C5   105.9
C3-C2-C4   108.7
C3-C2-C5   115.3
C4-C2-C5   110.3
C2-C5-C6   121.0
C2-C5-C13  128.9
C6-C5-C13  88.7
C5-C6-C7   88.1
C6-C7-C8   121.6
C6-C7-C13  89.7
C8-C7-C13  118.9
C7-C8-S9   114.9

## CC(C)(C)[C@@H]1C[C@@H]2CS[C@@H](S)C[C@]21[C@@H](N)OC(F)(F)F

bond     length (Å)
C1-C2    1.530
C2-C3    1.533
C2-C4    1.528
C2-C5    1.534
C5-C6    1.557
C6-C7    1.543
C7-C8    1.503
C8-S9    1.839
S9-C10   1.839
C10-S11  1.807
C10-C12  1.534
C12-C13  1.527
C13-C14  1.535
C14-N15  1.419
C14-O16  1.474
O16-C17  1.330
C17-F18  1.342
C17-F19  1.323
C17-F20  1.345
C13-C5   1.578
C13-C7   1.545

angle      value (degrees)
C1-C2-C3   108.1
C1-C2-C4   110.2
C1-C2-C5   109.2
C3-C2-C4   107.2
C3-C2-C5   106.0
C4-C2-C5   115.8
C2-C5-C6   122.4
C2-C5-C13  130.2
C6-C5-C13  88.6
C5-C6-C7   85.6
C6-C7-C8   131.7
C6-C7-C13  90.3
C8-C7-C13  115.5
C7-C8-S9   106.2

## CC(C)(C)[C@@H]1C[C@@H]2CS[C@H](S)C[C@@]21[C@@H](N)OC(F)(F)F

bond     length (Å)
C1-C2    1.531
C2-C3    1.533
C2-C4    1.528
C2-C5    1.537
C5-C6    1.544
C6-C7    1.539
C7-C8    1.516
C8-S9    1.807
S9-C10   1.808
C10-S11  1.808
C10-C12  1.524
C12-C13  1.538
C13-C14  1.525
C14-N15  1.423
C14-O16  1.475
O16-C17  1.330
C17-F18  1.322
C17-F19  1.341
C17-F20  1.346
C13-C5   1.569
C13-C7   1.560

angle      value (degrees)
C1-C2-C3   107.5
C1-C2-C4   109.0
C1-C2-C5   116.0
C3-C2-C4   108.9
C3-C2-C5   105.9
C4-C2-C5   109.4
C2-C5-C6   122.2
C2-C5-C13  127.2
C6-C5-C13  87.9
C5-C6-C7   87.6
C6-C7-C8   120.9
C6-C7-C13  88.4
C8-C7-C13  121.2
C7-C8-S9   114.6

## CC(C)(C)[C@@H]1C[C@H]2CS[C@@H](S)C[C@@]21[C@@H](N)OC(F)(F)F

bond     length (Å)
C1-C2    1.532
C2-C3    1.529
C2-C4    1.530
C2-C5    1.536
C5-C6    1.561
C6-C7    1.539
C7-C8    1.508
C8-S9    1.843
S9-C10   1.830
C10-S11  1.808
C10-C12  1.544
C12-C13  1.536
C13-C14  1.535
C14-N15  1.420
C14-O16  1.484
O16-C17  1.330
C17-F18  1.340
C17-F19  1.347
C17-F20  1.323
C13-C5   1.579
C13-C7   1.542

angle      value (degrees)
C1-C2-C3   108.0
C1-C2-C4   107.9
C1-C2-C5   107.0
C3-C2-C4   110.2
C3-C2-C5   109.3
C4-C2-C5   114.2
C2-C5-C6   116.6
C2-C5-C13  122.0
C6-C5-C13  88.4
C5-C6-C7   88.1
C6-C7-C8   127.7
C6-C7-C13  90.6
C8-C7-C13  117.1
C7-C8-S9   107.0